Computed conformers of CC(=O)[C@H](N[C@H]1c2[nH]cnc2CC[C@@H]1C(F)F)C1CCCCCC1 (gas phase, atoms numbered as in the SMILES, hydrogens last, machine-learned potential, ±0.004 eV):

| conformer | shape | ΔE (eV) |
| --- | --- | --- |
| 1 | C1-C2-C4-N5 62°; C2-C4-N5-C6 52°; C4-N5-C6-C7 58°; C13-C14-C15-F16 -64°; C2-C4-C18-C19 -45°; hydrogen bond N8-H···O3 2.02 Å | 0.000 |
| 2 | C1-C2-C4-N5 65°; C2-C4-N5-C6 52°; C4-N5-C6-C7 58°; C13-C14-C15-F16 177°; C2-C4-C18-C19 -177°; hydrogen bond N8-H···O3 2.05 Å | 0.099 |
| 3 | C1-C2-C4-N5 58°; C2-C4-N5-C6 55°; C4-N5-C6-C7 55°; C13-C14-C15-F16 61°; C2-C4-C18-C19 78°; hydrogen bond N8-H···O3 2.09 Å | 0.108 |
| 4 | C1-C2-C4-N5 -146°; C2-C4-N5-C6 96°; C4-N5-C6-C7 -57°; C13-C14-C15-F16 63°; C2-C4-C18-C19 -156° | 0.117 |
| 5 | C1-C2-C4-N5 64°; C2-C4-N5-C6 60°; C4-N5-C6-C7 -87°; C13-C14-C15-F16 177°; C2-C4-C18-C19 -171° | 0.139 |